Calculated tautomers (gas phase, 298.15 K, ±0.5 kcal/mol):

tautomer A           tautomer B           ΔH (A to B) (kcal/mol)  ΔG (A to B) (kcal/mol)  B at equilibrium (%)
NC(=O)N1CCC(C=O)CC1  N=C(O)N1CCC(C=O)CC1  15.4                    15.2                    <1
NC(=O)N1CCC(C=O)CC1  N=C(O)N1CCC(=CO)CC1  23.1                    22.9                    <1
NC(=O)N1CCC(C=O)CC1  NC(=O)N1CCC(=CO)CC1  7.5                     7.5                     <1
NC(=O)N1CCC(CO)CC1   N=C(O)N1CCC(CO)CC1   15.0                    14.9                    <1